## Electron affinities of radicals (computed, isolated molecules, 298.15 K, ±0.5 kcal/mol)

| radical | anion | electron affinity (kcal/mol) |
| --- | --- | --- |
| C=CCC(C)=N[O] | C=CCC(C)=N[O-] | 36.3 |
| C=CCC(CC1CO1)=N[O] | C=CCC(CC1CO1)=N[O-] | 41.9 |